Computed bond dissociation enthalpy by substituent (gas phase, 298.15 K, ±0.5 kcal/mol)

substituent	molecule	product	bond dissociation enthalpy (kcal/mol)
2-hydroxyethyl	CC(=O)OCCCCO	[CH3] + O=[C]OCCCCO	93.8
cyclopropyl	CC(=O)OCCC1CC1	[CH3] + O=[C]OCCC1CC1	93.9
cyclobutyl	CC(=O)OCCC1CCC1	[CH3] + O=[C]OCCC1CCC1	93.9
methyl	CCCOC(C)=O	CCCO[C]=O + [CH3]	93.9
ethyl	CCCCOC(C)=O	CCCCO[C]=O + [CH3]	93.9
methoxy	COCCOC(C)=O	COCCO[C]=O + [CH3]	94.0
2-furyl	CC(=O)OCCc1ccco1	[CH3] + O=[C]OCCc1ccco1	94.0
propynyl	CC#CCCOC(C)=O	CC#CCCO[C]=O + [CH3]	94.2
vinyl	C=CCCOC(C)=O	C=CCCO[C]=O + [CH3]	94.4
formyl	CC(=O)OCCC=O	[CH3] + O=[C]OCCC=O	94.4
4-fluorophenyl	CC(=O)OCCc1ccc(F)cc1	[CH3] + O=[C]OCCc1ccc(F)cc1	94.5
isopropenyl	C=C(C)CCOC(C)=O	C=C(C)CCO[C]=O + [CH3]	94.5
hydroxy	CC(=O)OCCO	[CH3] + O=[C]OCCO	94.6
mercapto	CC(=O)OCCS	[CH3] + O=[C]OCCS	94.7
4-pyridyl	CC(=O)OCCc1ccncc1	[CH3] + O=[C]OCCc1ccncc1	94.7
cyanomethyl	CC(=O)OCCCC#N	[CH3] + N#CCCCO[C]=O	94.8
methylthio	CSCCOC(C)=O	CSCCO[C]=O + [CH3]	94.9
phenoxy	CC(=O)OCCOc1ccccc1	[CH3] + O=[C]OCCOc1ccccc1	95.0
4-nitrophenyl	CC(=O)OCCc1ccc([N+](=O)[O-])cc1	[CH3] + O=[C]OCCc1ccc([N+](=O)[O-])cc1	95.0
cyano	CC(=O)OCCC#N	[CH3] + N#CCCO[C]=O	96.0